# Bonds broken and formed, calculated (isolated molecules, 298.15 K, bond dissociation enthalpies in kJ/mol, machine-learned potential, ±2 kJ/mol)

Fc1ccc(CCCl)cc1 + CCl → CF + ClCCc1ccc(Cl)cc1: ΔH 11.7 kJ/mol
  broken: F-C in Fc1ccc(CCCl)cc1 529.4, C-Cl in CCl 349.7
  formed: F-C in CF 461.5, C-Cl in ClCCc1ccc(Cl)cc1 405.9

N#CCC(Cl)C#N + Cl → 2 N#CCCl: ΔH 47.2 kJ/mol
  broken: C-C in N#CCC(Cl)C#N 291.8, Cl-H in Cl 431.1
  formed: C-Cl in N#CCCl 297.3, C-H in N#CCCl 378.4

N#CCC(Cl)CO + F → N#CCC(F)CO + Cl: ΔH 16.6 kJ/mol
  broken: C-Cl in N#CCC(Cl)CO 359.5, F-H in F 570.3
  formed: C-F in N#CCC(F)CO 482.1, Cl-H in Cl 431.1

N#Cc1ccc(C(Cl)CBr)cc1 + S → SC(Cl)CBr + N#Cc1ccccc1: ΔH 34.7 kJ/mol
  broken: C-C in N#Cc1ccc(C(Cl)CBr)cc1 410.6, S-H in S 380.5
  formed: C-S in SC(Cl)CBr 283.0, C-H in N#Cc1ccccc1 473.4